Reaction enthalpies from bond strengths, computed (gas phase, 298.15 K, bond dissociation enthalpies in kJ/mol, ±2 kJ/mol)

C=CC(SC=CCCl)C(=C)C + hydrogen chloride (Cl) -> dichloromethane (ClCCl) + C=CSC(C=C)C(=C)C
Broken: C-C in C=CC(SC=CCCl)C(=C)C 417.8, Cl-H in hydrogen chloride (Cl) 431.1
Formed: C-Cl in dichloromethane (ClCCl) 329.8, C-H in C=CSC(C=C)C(=C)C 465.0
ΔH = 848.9 - 794.8 = 54.1 kJ/mol